Reaction enthalpies from bond strengths (calculated, gas phase, 298.15 K, bond dissociation enthalpies in kJ/mol, ±2 kJ/mol)

O=CCC(O)CC=O + hydrogen chloride (Cl) -> O=CCC(O)Cl + acetaldehyde (CC=O): ΔH 23.2 kJ/mol
  broken: C-C in O=CCC(O)CC=O 335.7, Cl-H in hydrogen chloride (Cl) 431.1
  formed: C-Cl in O=CCC(O)Cl 345.0, C-H in acetaldehyde (CC=O) 398.6